Proton affinities (calculated, gas phase, 298.15 K, ±0.7 kcal/mol):

**COC(=O)c1cc(CO)cc2cnnc(C=Nc3cncnn3)c12**

ion formed	atom	proton affinity (kcal/mol)
COC(=O)c1cc(CO)cc2cn[nH+]c(C=Nc3cncnn3)c12	N	231.8
COC(=O)c1cc(CO)cc2cnnc(C=Nc3cncn[nH+]3)c12	N	228.0
COC(=O)c1cc(CO)cc2c[nH+]nc(C=Nc3cncnn3)c12	N	226.9
COC(=O)c1cc(CO)cc2cnnc(C=[NH+]c3cncnn3)c12	N	225.5
COC(=O)c1cc(CO)cc2cnnc(C=Nc3cnc[nH+]n3)c12	N	224.1
COC(=O)c1cc(CO)cc2cnnc(C=Nc3c[nH+]cnn3)c12	N	214.1

**COC(=O)c1cc(F)cc(O)c1[Si](C)(C)C**

ion formed	atom	proton affinity (kcal/mol)
COC(=[OH+])c1cc(F)cc(O)c1[Si](C)(C)C	O	204.1
COC(=O)c1cc(F)cc([OH2+])c1[Si](C)(C)C	O	186.8
C[OH+]C(=O)c1cc(F)cc(O)c1[Si](C)(C)C	O	185.1

**COC(=O)c1cc(F)cnc1CCC12CCCC1NCO2**

ion formed	atom	proton affinity (kcal/mol)
COC(=O)c1cc(F)cnc1CCC12CCCC1[NH2+]CO2	N	236.1
COC(=O)c1cc(F)c[nH+]c1CCC12CCCC1NCO2	N	234.6

**COC(=O)c1cc(NN)c(C(=O)Nc2cc(O)c(F)cn2)c(F)n1**

ion formed	atom	proton affinity (kcal/mol)
COC(=O)c1cc(NN)c(C(=O)Nc2cc(O)c(F)cn2)c(F)[nH+]1	N	229.1
COC(=O)c1cc(NN)c(C(=O)Nc2cc(O)c(F)c[nH+]2)c(F)n1	N	228.6
COC(=O)c1cc(NN)c(C(=[OH+])Nc2cc(O)c(F)cn2)c(F)n1	O	218.5
COC(=[OH+])c1cc(NN)c(C(=O)Nc2cc(O)c(F)cn2)c(F)n1	O	214.7
COC(=O)c1cc([NH2+]N)c(C(=O)Nc2cc(O)c(F)cn2)c(F)n1	N	209.7
COC(=O)c1cc(N[NH3+])c(C(=O)Nc2cc(O)c(F)cn2)c(F)n1	N	209.5
COC(=O)c1cc(NN)c(C(=O)Nc2cc([OH2+])c(F)cn2)c(F)n1	O	168.3

**COC(=O)c1cc(NN)c(N=Cc2nnco2)nn1**

ion formed	atom	proton affinity (kcal/mol)
COC(=O)c1cc(NN)c(N=Cc2nnco2)n[nH+]1	N	236.4
COC(=O)c1cc(NN)c(N=Cc2nnco2)[nH+]n1	N	224.5
COC(=O)c1cc(NN)c([NH+]=Cc2nnco2)nn1	N	218.0
COC(=[OH+])c1cc(NN)c(N=Cc2nnco2)nn1	O	214.9
COC(=O)c1cc(N[NH3+])c(N=Cc2nnco2)nn1	N	212.6
COC(=O)c1cc(NN)c(N=Cc2n[nH+]co2)nn1	N	205.8
COC(=O)c1cc([NH2+]N)c(N=Cc2nnco2)nn1	N	201.5

**COC(=O)c1cc2cc(CCC#N)cc(N)c2cn1**

ion formed	atom	proton affinity (kcal/mol)
COC(=O)c1cc2cc(CCC#N)cc(N)c2c[nH+]1	N	234.8
COC(=[OH+])c1cc2cc(CCC#N)cc(N)c2cn1	O	219.4
COC(=O)c1cc2cc(CCC#N)cc([NH3+])c2cn1	N	207.3
COC(=O)c1cc2cc(CCC#[NH+])cc(N)c2cn1	N	192.5